**Calculated reaction enthalpies from bond strengths (gas phase, 298.15 K, bond dissociation enthalpies in kJ/mol, ±2 kJ/mol)**

O=CN(CS)CB(O)O + CCl -> CSCN(C=O)CB(O)O + Cl
Broken: S-H in O=CN(CS)CB(O)O 369.1, C-Cl in CCl 349.7
Formed: S-C in CSCN(C=O)CB(O)O 311.1, H-Cl in Cl 431.1
ΔH = 718.8 - 742.2 = -23.4 kJ/mol

C=C(C)CN(C)[N+](=O)[O-] + O -> C=C(O)CN(C)[N+](=O)[O-] + C
Broken: C-C in C=C(C)CN(C)[N+](=O)[O-] 423.7, O-H in O 496.4
Formed: C-O in C=C(O)CN(C)[N+](=O)[O-] 463.9, C-H in C 438.0
ΔH = 920.1 - 901.9 = 18.2 kJ/mol